**Molecules in contact (computed, gas phase, best geometry found, against the relaxed molecules far apart, machine-learned potential, ±0.4 kJ/mol)**

pair: energy gained on contact (kJ/mol)
- C=COCOC with pyrrole, c1cc[nH]c1: 21
- ammonia, N with tetrahydrofuran, C1CCOC1: 18

24
C=COCOC and c1cc[nH]c1, energy gained on contact 21 kJ/mol
C 1.9059 -0.7806 -1.9718
C 0.6016 -0.9978 -2.0884
O -0.2751 -0.6401 -1.0965
C -1.6293 -0.9624 -1.3658
O -1.8594 -2.3241 -1.3996
C -1.6585 -2.9491 -0.1399
H 2.3290 -0.3237 -1.0895
H 2.5593 -1.0646 -2.7798
H 0.1490 -1.4648 -2.9534
H -2.1902 -0.4741 -0.5665
H -1.9176 -0.5751 -2.3419
H -0.6052 -2.9393 0.1389
H -2.2410 -2.4452 0.6352
H -2.0003 -3.9735 -0.2419
C 0.8378 3.3676 1.8721
C 0.9156 2.3734 2.8845
C 0.6733 1.1612 2.2833
N 0.4539 1.3852 0.9523
C 0.5511 2.7239 0.6920
H 0.9776 4.4273 1.9934
H 1.1270 2.5268 3.9282
H 0.6426 0.1668 2.6909
H 0.2413 0.6766 0.2678
H 0.4117 3.1055 -0.3036

17
N and C1CCOC1, energy gained on contact 18 kJ/mol
N 1.5841 -2.1209 -0.0885
H 1.5612 -2.8858 -0.7499
H 1.4483 -1.2646 -0.6171
H 2.5251 -2.0953 0.2814
C -1.3724 0.0248 0.3879
C -0.7093 1.2896 0.9252
C 0.6482 1.2347 0.2399
O 0.4398 0.5706 -1.0127
C -0.8833 0.0250 -1.0497
H -2.4576 0.0388 0.4609
H -0.9882 -0.8528 0.9064
H -1.2622 2.1728 0.6035
H -0.6252 1.3091 2.0093
H 1.0740 2.2170 0.0423
H 1.3593 0.6527 0.8317
H -1.5125 0.6552 -1.6840
H -0.8293 -0.9709 -1.4867